# Tautomeric equilibria (computed, isolated molecules, 298.15 K, ±2 kJ/mol)

| tautomer A | tautomer B | ΔH (A to B) (kJ/mol) | ΔG (A to B) (kJ/mol) | B at equilibrium (%) |
| --- | --- | --- | --- | --- |
| OC(=Cc1ccccc1)CC(F)(F)F | OC(=CC(F)(F)F)Cc1ccccc1 | 6 | 7 | 7 |
| OC(=Cc1ccccc1)CC(F)(F)F | O=C(Cc1ccccc1)CC(F)(F)F | -27 | -27 | >99 |
| Sc1cc2cccc(Cc3ccccc3)c2[nH]1 | S=C1Cc2cccc(Cc3ccccc3)c2N1 | -9 | -7 | 94 |
| Sc1cc2cccc(Cc3ccccc3)c2[nH]1 | SC1=Nc2c(cccc2Cc2ccccc2)C1 | 25 | 26 | <1 |
| CC(=O)ON1CCC(C=O)CC1=O | CC(=O)ON1CCC(=CO)CC1=O | 32 | 31 | <1 |
| CC(=O)ON1CCC(C=O)CC1=O | C=C(O)ON1CCC(=CO)C=C1O | 191 | 194 | <1 |
| CC(=O)ON1CCC(C=O)CC1=O | C=C(O)ON1CCC(C=O)C=C1O | 176 | 179 | <1 |
| CC(=O)ON1CCC(C=O)CC1=O | CC(=O)ON1CCC(C=O)C=C1O | 70 | 71 | <1 |